Bond dissociation enthalpies of O=Cc1cncs1, calculated (isolated molecules, 298.15 K, ±0.4 kcal/mol):

bond	radicals formed	bond dissociation enthalpy (kcal/mol)
C-C	[CH]=O + [c]1cncs1	104.2
C-H	O=[C]c1cncs1 + [H]	90.4
C-H	O=Cc1[c]ncs1 + [H]	114.4
C-H	O=Cc1cn[c]s1 + [H]	111.9